Geometry of CO[C@@H]1CCN[C@H](C(N)=O)C1, C7H14N2O2 (computed, isolated molecules, Å, at the energy minimum)

25
CO[C@@H]1CCN[C@H](C(N)=O)C1 C7H14N2O2
H 2.305 0.233 -1.526
C 1.791 1.122 0.224
H -1.229 0.276 -0.735
C -2.315 -0.273 2.379
H 2.387 0.456 0.866
H -2.751 -0.899 1.598
H 2.398 1.999 0.006
N 0.370 -0.609 -3.238
C 0.306 -1.414 -2.150
H 0.777 1.994 1.914
O -1.523 0.767 1.848
C 0.666 -0.739 -0.835
H 1.208 -1.491 -0.246
C -0.347 0.312 1.209
H -0.036 2.242 0.366
C -0.635 -0.394 -0.109
N 1.448 0.476 -1.043
C 0.528 1.524 0.963
O -0.032 -2.581 -2.190
H 0.017 -0.960 -4.109
H -1.196 -1.316 0.040
H 0.531 0.373 -3.104
H 0.178 -0.386 1.879
H -3.117 0.196 2.941
H -1.728 -0.907 3.051

Rotational constants (GHz): 1.684, 0.729, 0.558